Calculated enthalpies of homolysis (gas phase, 298.15 K, some bonds left out, machine-learned potential, ±3 kJ/mol)

**C#CN1CCC(OC)CC1=O**

{"bond": "C-O", "radicals_formed": "C#CN1CCC([O])CC1=O + [CH3] (methyl radical)", "enthalpy_of_homolysis_kj_per_mol": 358}
{"bond": "C-O", "radicals_formed": "C#CN1CC[CH]CC1=O + C[O] (methoxy radical)", "enthalpy_of_homolysis_kj_per_mol": 360}
{"bond": "C-H", "radicals_formed": "C#CN1[CH]CC(OC)CC1=O + [H] (hydrogen atom)", "enthalpy_of_homolysis_kj_per_mol": 393}
{"bond": "C-H", "radicals_formed": "C#CN1CCC(OC)[CH]C1=O + [H] (hydrogen atom)", "enthalpy_of_homolysis_kj_per_mol": 398}
{"bond": "C-H", "radicals_formed": "C#CN1CC[C](OC)CC1=O + [H] (hydrogen atom)", "enthalpy_of_homolysis_kj_per_mol": 400}
{"bond": "C-H", "radicals_formed": "C#CN1CCC(O[CH2])CC1=O + [H] (hydrogen atom)", "enthalpy_of_homolysis_kj_per_mol": 403}
{"bond": "C-H", "radicals_formed": "C#CN1C[CH]C(OC)CC1=O + [H] (hydrogen atom)", "enthalpy_of_homolysis_kj_per_mol": 424}
{"bond": "C-N", "radicals_formed": "[C]#C + COC1CC[N]C(=O)C1", "enthalpy_of_homolysis_kj_per_mol": 507}
{"bond": "C-H", "radicals_formed": "[C]#CN1CCC(OC)CC1=O + [H] (hydrogen atom)", "enthalpy_of_homolysis_kj_per_mol": 516}

**C#Cc1ncc(C(C)c2nncn2Cc2cscn2)o1**

{"bond": "C-C", "radicals_formed": "C#Cc1ncc([CH]c2nncn2Cc2cscn2)o1 + [CH3] (methyl radical)", "enthalpy_of_homolysis_kj_per_mol": 296}
{"bond": "C-N", "radicals_formed": "C#Cc1ncc(C(C)C2=NN=C[N]2)o1 + [CH2]c1cscn1", "enthalpy_of_homolysis_kj_per_mol": 327}
{"bond": "C-H", "radicals_formed": "C#Cc1ncc([C](C)c2nncn2Cc2cscn2)o1 + [H] (hydrogen atom)", "enthalpy_of_homolysis_kj_per_mol": 348}
{"bond": "C-H", "radicals_formed": "C#Cc1ncc(C(C)c2nncn2[CH]c2cscn2)o1 + [H] (hydrogen atom)", "enthalpy_of_homolysis_kj_per_mol": 374}
{"bond": "C-C", "radicals_formed": "C#Cc1ncc([CH]C)o1 + [c]1nncn1Cc1cscn1", "enthalpy_of_homolysis_kj_per_mol": 407}
{"bond": "C-H", "radicals_formed": "C#Cc1ncc(C([CH2])c2nncn2Cc2cscn2)o1 + [H] (hydrogen atom)", "enthalpy_of_homolysis_kj_per_mol": 431}
{"bond": "C-C", "radicals_formed": "C#Cc1ncc(C(C)c2nncn2[CH2])o1 + [c]1cscn1", "enthalpy_of_homolysis_kj_per_mol": 435}
{"bond": "C-H", "radicals_formed": "C#Cc1ncc(C(C)c2nncn2Cc2cs[c]n2)o1 + [H] (hydrogen atom)", "enthalpy_of_homolysis_kj_per_mol": 469}
{"bond": "C-H", "radicals_formed": "C#Cc1ncc(C(C)c2nn[c]n2Cc2cscn2)o1 + [H] (hydrogen atom)", "enthalpy_of_homolysis_kj_per_mol": 496}
{"bond": "C-H", "radicals_formed": "C#Cc1ncc(C(C)c2nncn2Cc2[c]scn2)o1 + [H] (hydrogen atom)", "enthalpy_of_homolysis_kj_per_mol": 499}
{"bond": "C-H", "radicals_formed": "C#Cc1n[c]c(C(C)c2nncn2Cc2cscn2)o1 + [H] (hydrogen atom)", "enthalpy_of_homolysis_kj_per_mol": 500}
{"bond": "C-H", "radicals_formed": "[C]#Cc1ncc(C(C)c2nncn2Cc2cscn2)o1 + [H] (hydrogen atom)", "enthalpy_of_homolysis_kj_per_mol": 541}
{"bond": "C-C", "radicals_formed": "[C]#C + CC(c1cn[c]o1)c1nncn1Cc1cscn1", "enthalpy_of_homolysis_kj_per_mol": 603}